Computed tautomeric equilibria (isolated molecules, 298.15 K, machine-learned potential, ±0.03 eV)

tautomer A,tautomer B,ΔH (A to B) (eV),ΔG (A to B) (eV),B at equilibrium (%)
CC(=O)OCNS(=O)(=O)CS(C)(=O)=O,C=C(O)OCNS(=O)(=O)CS(C)(=O)=O,1.237,1.239,<1